Computed vibrations (isolated molecules, harmonic):

Fc1ccc([C@@H]2C=C[C@@H]([SiH3])C=C2)cc1, C12H13FSi

Frequencies (harmonic, cm-1): 24, 25, 61, 96, 149, 167, 218, 228, 290, 383, 391, 422, 431, 446, 498, 548, 575, 582, 602, 644, 645, 674, 731, 755, 813, 830, 832, 850, 874, 911, 925, 941, 954, 960, 962, 977, 987, 988, 999, 1014, 1035, 1103, 1110, 1139, 1175, 1184, 1218, 1223, 1263, 1266, 1319, 1327, 1340, 1348, 1397, 1436, 1450, 1549, 1644, 1657, 1668, 1718, 2241, 2246, 2262, 2993, 3015, 3154, 3154, 3174, 3176, 3177, 3182, 3213, 3214
Zero-point energy: 131.8 kcal/mol
Entropy at 298.15 K (vibrations below 60 cm^-1 counted as 60): 472.6 J/(mol K)
Rotational constants (GHz): 2.260, 0.247, 0.243

N#C[C@@H]1C=C[C@@H](C#N)C=C1, C8H6N2

Frequencies (harmonic, cm-1): 32, 108, 127, 181, 254, 370, 376, 425, 499, 544, 557, 580, 654, 694, 760, 865, 904, 936, 989, 994, 1011, 1026, 1049, 1120, 1188, 1230, 1296, 1308, 1330, 1349, 1396, 1443, 1698, 1744, 2291, 2292, 3020, 3020, 3182, 3182, 3200, 3201
Zero-point energy: 74.9 kcal/mol
Entropy at 298.15 K (vibrations below 60 cm^-1 counted as 60): 379.1 J/(mol K)
Rotational constants (GHz): 4.136, 0.769, 0.697

N#C[C@@H]1C=C[C@H](C(N)=O)C=C1, C8H8N2O

Frequencies (harmonic, cm-1): 22, 44, 139, 143, 192, 263, 327, 367, 392, 403, 508, 545, 577, 580, 588, 613, 716, 744, 775, 882, 905, 936, 968, 1003, 1006, 1022, 1032, 1100, 1119, 1188, 1224, 1264, 1302, 1338, 1361, 1369, 1400, 1442, 1625, 1690, 1732, 1772, 2286, 3024, 3060, 3170, 3178, 3190, 3197, 3596, 3731
Zero-point energy: 93.0 kcal/mol
Entropy at 298.15 K (vibrations below 60 cm^-1 counted as 60): 413.0 J/(mol K)
Rotational constants (GHz): 2.080, 0.751, 0.710

N#C[C@@H]1C=C[C@H](C2CC2)C=C1, C10H11N

Frequencies (harmonic, cm-1): 28, 79, 144, 145, 176, 278, 285, 361, 415, 459, 541, 568, 584, 588, 710, 750, 782, 835, 876, 887, 903, 940, 942, 997, 998, 1001, 1033, 1040, 1051, 1078, 1120, 1141, 1168, 1186, 1203, 1222, 1226, 1284, 1304, 1334, 1361, 1406, 1409, 1444, 1474, 1516, 1690, 1736, 2288, 2987, 3014, 3140, 3145, 3162, 3163, 3164, 3187, 3189, 3228, 3241
Zero-point energy: 115.2 kcal/mol
Entropy at 298.15 K (vibrations below 60 cm^-1 counted as 60): 409.6 J/(mol K)
Rotational constants (GHz): 2.513, 0.616, 0.596

N#C[C@@H]1C=C[C@H](C=O)C=C1, C8H7NO

Frequencies (harmonic, cm-1): 28, 60, 142, 146, 272, 282, 376, 423, 452, 552, 563, 578, 614, 721, 758, 882, 915, 945, 962, 1001, 1003, 1032, 1046, 1073, 1120, 1190, 1225, 1252, 1306, 1342, 1363, 1400, 1403, 1440, 1687, 1728, 1780, 2289, 2931, 3020, 3065, 3172, 3172, 3192, 3193
Zero-point energy: 81.6 kcal/mol
Entropy at 298.15 K (vibrations below 60 cm^-1 counted as 60): 394.0 J/(mol K)
Rotational constants (GHz): 2.597, 0.826, 0.817

N#C[C@@H]1C=C[C@@H](C=O)C=C1, C8H7NO

Frequencies (harmonic, cm-1): 34, 53, 132, 141, 276, 288, 378, 432, 454, 521, 550, 583, 638, 718, 755, 883, 922, 945, 948, 997, 1002, 1042, 1048, 1076, 1121, 1188, 1226, 1252, 1304, 1324, 1362, 1399, 1402, 1440, 1684, 1728, 1782, 2292, 2923, 3015, 3069, 3174, 3174, 3194, 3195
Zero-point energy: 81.6 kcal/mol
Entropy at 298.15 K (vibrations below 60 cm^-1 counted as 60): 394.0 J/(mol K)
Rotational constants (GHz): 4.247, 0.729, 0.663